Isomers of C3H8N2S, calculated (isolated molecules, 298.15 K, ±0.7 kJ/mol)

| isomer | enthalpy above the lowest of these (kJ/mol) |
| --- | --- |
| NC/N=C/CS | 0 |
| NC/N=C\CS | 18 |